Conformers of CP(C)[C@H]1SCC[C@@H]1CO, computed (gas phase, atoms numbered as in the SMILES, hydrogens last, ±0.4 kJ/mol)

conformer	shape	ΔE (kJ/mol)
1	C1-P2-C4-S5 49°; C7-C8-C9-O10 166°; C8-C9-O10-H25 57°	0.0
2	C1-P2-C4-S5 51°; C7-C8-C9-O10 63°; C8-C9-O10-H25 173°	5.3
3	C1-P2-C4-S5 63°; C7-C8-C9-O10 59°; C8-C9-O10-H25 180°	5.8
4	C1-P2-C4-S5 -51°; C7-C8-C9-O10 -59°; C8-C9-O10-H25 -167°	6.0
5	C1-P2-C4-S5 50°; C7-C8-C9-O10 65°; C8-C9-O10-H25 -69°	7.4